## Bond dissociation enthalpies (computed, gas phase, 298.15 K, from a machine-learned potential, ±0.02 eV)

### CSc1cnccc1C(C)C

| bond | radicals formed | bond dissociation enthalpy (eV) |
| --- | --- | --- |
| C-S | [CH3] (methyl radical) + CC(C)c1ccncc1[S] | 2.876 |
| C-C | C[CH]c1ccncc1SC + [CH3] (methyl radical) | 3.315 |
| C-S | C[S] + CC(C)c1[c]cncc1 | 3.712 |
| C-H | CSc1cnccc1[C](C)C + [H] (hydrogen atom) | 3.894 |
| C-H | [CH2]Sc1cnccc1C(C)C + [H] (hydrogen atom) | 4.093 |
| C-C | CSc1[c]ccnc1 + C[CH]C (isopropyl radical) | 4.330 |
| C-H | [CH2]C(C)c1ccncc1SC + [H] (hydrogen atom) | 4.397 |
| C-H | CSc1[c]nccc1C(C)C + [H] (hydrogen atom) | 4.550 |
| C-H | CSc1cn[c]cc1C(C)C + [H] (hydrogen atom) | 4.662 |
| C-H | CSc1cnc[c]c1C(C)C + [H] (hydrogen atom) | 4.855 |

### CSc1cnccc1C(F)(F)F

| bond | radicals formed | bond dissociation enthalpy (eV) |
| --- | --- | --- |
| C-S | [CH3] (methyl radical) + FC(F)(F)c1ccncc1[S] | 2.968 |
| C-S | C[S] + FC(F)(F)c1[c]cncc1 | 3.694 |
| C-H | [CH2]Sc1cnccc1C(F)(F)F + [H] (hydrogen atom) | 4.077 |
| C-C | CSc1[c]ccnc1 + F[C](F)F | 4.566 |
| C-H | CSc1[c]nccc1C(F)(F)F + [H] (hydrogen atom) | 4.579 |
| C-H | CSc1cn[c]cc1C(F)(F)F + [H] (hydrogen atom) | 4.692 |
| C-H | CSc1cnc[c]c1C(F)(F)F + [H] (hydrogen atom) | 4.949 |
| C-F | CSc1cnccc1[C](F)F + [F] (fluorine atom) | 5.078 |

### CSc1cnccc1C(N)=O

| bond | radicals formed | bond dissociation enthalpy (eV) |
| --- | --- | --- |
| C-S | [CH3] (methyl radical) + NC(=O)c1ccncc1[S] | 2.930 |
| C-S | C[S] + NC(=O)c1[c]cncc1 | 3.656 |
| C-H | [CH2]Sc1cnccc1C(N)=O + [H] (hydrogen atom) | 4.150 |
| C-C | CSc1[c]ccnc1 + N[C]=O | 4.259 |
| C-N | CSc1cnccc1[C]=O + [NH2] (amino radical) | 4.341 |
| C-H | CSc1cn[c]cc1C(N)=O + [H] (hydrogen atom) | 4.692 |
| C-H | CSc1[c]nccc1C(N)=O + [H] (hydrogen atom) | 4.696 |
| N-H | CSc1cnccc1C([NH])=O + [H] (hydrogen atom) | 4.802 |
| C-H | CSc1cnc[c]c1C(N)=O + [H] (hydrogen atom) | 4.957 |

### CSc1cnccc1CO

| bond | radicals formed | bond dissociation enthalpy (eV) |
| --- | --- | --- |
| C-S | [CH3] (methyl radical) + OCc1ccncc1[S] | 2.894 |
| C-O | [CH2]c1ccncc1SC + [OH] (hydroxyl radical) | 3.577 |
| C-H | CSc1cnccc1[CH]O + [H] (hydrogen atom) | 3.590 |
| C-S | C[S] + OCc1[c]cncc1 | 3.767 |
| C-H | [CH2]Sc1cnccc1CO + [H] (hydrogen atom) | 4.103 |
| C-C | CSc1[c]ccnc1 + [CH2]O | 4.290 |
| O-H | CSc1cnccc1C[O] + [H] (hydrogen atom) | 4.550 |
| C-H | CSc1[c]nccc1CO + [H] (hydrogen atom) | 4.593 |
| C-H | CSc1cn[c]cc1CO + [H] (hydrogen atom) | 4.678 |
| C-H | CSc1cnc[c]c1CO + [H] (hydrogen atom) | 4.906 |